Reaction energies (calculated, gas phase, 298.15 K, machine-learned potential, ±3 kJ/mol)

{"reaction": "C#Cc1cc2cccc(N)c2[nH]1 + nitric acid, O[N+](=O)[O-] → C#Cc1cc2cc([N+](=O)[O-])cc(N)c2[nH]1 + water, O", "reaction_enthalpy_kj_per_mol": -135, "gibbs_energy_of_reaction_kj_per_mol": -129}
{"reaction": "C#Cc1cc2cccc(N)c2[nH]1 + chlorine, ClCl → C#Cc1[nH]c2c(N)cccc2c1Cl + hydrogen chloride, Cl", "reaction_enthalpy_kj_per_mol": -115, "gibbs_energy_of_reaction_kj_per_mol": -113}